## Bond lengths and angles (computed, isolated molecules, atoms numbered as in the SMILES, hydrogens last)

### O=C[C@]12CSC[C@]1(Cl)[C@@H](F)CC[C@@H](C(F)(F)F)N2

bond	length (Å)
O1=C2	1.203
C2-C3	1.538
C3-C4	1.530
C4-S5	1.813
S5-C6	1.827
C6-C7	1.523
C7-Cl8	1.809
C7-C9	1.524
C9-F10	1.393
C9-C11	1.522
C11-C12	1.536
C12-C13	1.530
C13-C14	1.521
C14-F15	1.338
C14-F16	1.331
C14-F17	1.340
C13-N18	1.457
C7-C3	1.551
N18-C3	1.444

angle	value (degrees)
O1-C2-C3	127.2
C2-C3-C4	104.9
C2-C3-C7	113.5
C2-C3-N18	105.1
C4-C3-C7	105.0
C4-C3-N18	109.6
C7-C3-N18	118.0
C3-C4-S5	105.8
C4-S5-C6	94.3
S5-C6-C7	106.9
C6-C7-Cl8	107.8
C6-C7-C9	112.0
C6-C7-C3	105.7
Cl8-C7-C9	109.0

### O=C[C@]12CSC[C@@]1(Cl)[C@H](F)CC[C@@H](C(F)(F)F)N2

bond	length (Å)
O1=C2	1.208
C2-C3	1.526
C3-C4	1.536
C4-S5	1.820
S5-C6	1.819
C6-C7	1.525
C7-Cl8	1.806
C7-C9	1.527
C9-F10	1.393
C9-C11	1.518
C11-C12	1.527
C12-C13	1.526
C13-C14	1.519
C14-F15	1.337
C14-F16	1.337
C14-F17	1.341
C13-N18	1.453
C7-C3	1.553
N18-C3	1.454

angle	value (degrees)
O1-C2-C3	121.5
C2-C3-C4	107.2
C2-C3-C7	114.9
C2-C3-N18	114.7
C4-C3-C7	103.5
C4-C3-N18	107.2
C7-C3-N18	108.4
C3-C4-S5	106.3
C4-S5-C6	93.7
S5-C6-C7	106.6
C6-C7-Cl8	107.2
C6-C7-C9	112.2
C6-C7-C3	104.9
Cl8-C7-C9	106.1